A relaxed molecule: computed positions (pm); atoms in no particular order

H1: at (384.9, 120.6, -80.2)
H2: at (32.6, 11.0, 195.6)
H3: at (-100.9, 208.4, -93.8)
C4: at (114.0, -228.7, 53.5)
H5: at (-270.8, -151.0, -54.3)
C6: at (-100.6, -89.5, 62.6)
C7: at (-265.8, 126.1, 148.3)
H8: at (-201.7, 2.4, -103.4)
H9: at (298.7, -333.5, 29.0)
H10: at (270.8, -201.4, -87.0)
H11: at (-95.1, 221.0, 222.8)
C12: at (56.9, 105.5, 9.0)
H13: at (-331.4, 199.9, 193.2)
C14: at (224.4, -284.0, -32.7)
C15: at (225.0, 216.9, -186.5)
C16: at (5.0, 186.4, -92.3)
C17: at (278.3, 138.4, -84.9)
C18: at (194.8, 83.6, 12.0)
H19: at (184.5, -353.0, -106.9)
H20: at (-409.6, 55.7, 7.6)
C21: at (-134.1, 137.2, 166.3)
C22: at (88.1, 241.2, -189.5)
C23: at (-329.4, 15.3, 69.7)
H24: at (-377.2, -54.8, 138.9)
C25: at (-8.2, -177.8, -19.7)
H26: at (289.6, 260.0, -261.6)
C27: at (-227.5, -58.2, -16.2)
H28: at (-129.2, -145.1, 152.4)
H29: at (46.0, 303.6, -267.2)
H30: at (236.9, 23.5, 91.6)
H31: at (24.0, -126.9, -110.9)
C32: at (-32.3, 40.2, 112.7)
H33: at (-62.9, -266.8, -53.0)
O34: at (122.5, -226.1, 174.4)

Bonds of each atom but hydrogen, with their lengths:
C4: C14 150.6, C25 151.3, O34 121.2
C6: C25 152.0, C27 152.6, H28 109.4, C32 154.9
C7: H13 108.5, C21 133.4, C23 150.0
C12: C16 139.6, C18 139.7, C32 151.6
C14: C4 150.6, H9 108.5, H10 109.2, H19 108.9
C15: C17 139.0, C22 139.1, H26 108.0
C16: H3 108.2, C12 139.6, C22 139.1
C17: H1 108.2, C15 139.0, C18 139.2
C18: C12 139.7, C17 139.2, H30 108.3
C21: C7 133.4, H11 108.3, C32 150.5
C22: C15 139.1, C16 139.1, H29 108.2
C23: C7 150.0, H20 109.2, H24 109.5, C27 152.2
C25: C4 151.3, C6 152.0, H31 109.3, H33 109.6
C27: H5 109.3, C6 152.6, H8 109.3, C23 152.2
C32: H2 109.3, C6 154.9, C12 151.6, C21 150.5
O34: C4 121.2

Double bonds: C4=O34, C7=C21
Aromatic bonds: C12:C16, C12:C18, C15:C17, C15:C22, C16:C22, C17:C18

SMILES: CC(=O)C[C@@H]1CCC=C[C@@H]1c1ccccc1

Atoms in the order of the SMILES: C14, C4, O34, C25, C6, C27, C23, C7, C21, C32, C12, C16, C22, C15, C17, C18